**Calculated reaction enthalpies from bond strengths (isolated molecules, 298.15 K, bond dissociation enthalpies in kcal/mol, from a machine-learned potential, ±0.4 kcal/mol)**

CO[SiH2]CCl + CCl (chloromethane) -> CCCl (chloroethane) + CO[SiH2]Cl
Broken: C-Si in CO[SiH2]CCl 86.6, C-Cl in CCl (chloromethane) 83.6
Formed: C-C in CCCl (chloroethane) 89.2, Si-Cl in CO[SiH2]Cl 115.8
ΔH = 170.2 - 205.0 = -34.8 kcal/mol